**Proton affinities, computed (isolated molecules, 298.15 K, ±2 kJ/mol)**

CSCC(=O)CC(C)=O:

ion formed: atom | proton affinity (kJ/mol)
C[SH+]CC(=O)CC(C)=O: S | 860
CSCC(=[OH+])CC(C)=O: O | 859

C#Cc1cccnc1NC(C)=O:

C#Cc1cccnc1NC(C)=[OH+]: O | 897

CC(C)CCC(C)S(C)(=O)=O:

CC(C)CCC(C)S(C)(=O)=[OH+]: O | 831